## Reaction enthalpies from bond strengths, calculated (gas phase, 298.15 K, bond dissociation enthalpies in kcal/mol, ±0.5 kcal/mol)

CC(C)N1C=CC=CC1 + CCl -> CC(C)(C)N1C=CC=CC1 + Cl
Broken: C-H in CC(C)N1C=CC=CC1 90.2, C-Cl in CCl 83.6
Formed: C-C in CC(C)(C)N1C=CC=CC1 78.9, H-Cl in Cl 103.0
ΔH = 173.8 - 181.9 = -8.1 kcal/mol